# Calculated conformers (isolated molecules, atoms numbered as in the SMILES, hydrogens last, from a machine-learned potential, ±0.1 kcal/mol)

## O=[N+]([O-])c1ccc([C@@H]2C=C[C@@H](C3CC3)C=C2)cc1

conformer,shape,ΔE (kcal/mol)
1,O1-N2-C4-C5 -178°; C6-C7-C8-C9 -114°; C10-C11-C12-C13 -82°,0.00
2,O1-N2-C4-C5 -179°; C6-C7-C8-C9 62°; C10-C11-C12-C13 -82°,0.01
3,O1-N2-C4-C5 0°; C6-C7-C8-C9 63°; C10-C11-C12-C13 -28°,1.30
4,O1-N2-C4-C5 179°; C6-C7-C8-C9 -125°; C10-C11-C12-C13 154°,1.30
5,O1-N2-C4-C5 -179°; C6-C7-C8-C9 74°; C10-C11-C12-C13 82°,1.38

## CC(=S)CS

conformer,shape,ΔE (kcal/mol)
1,C1-C2-C4-S5 77°; C2-C4-S5-H11 62°,0.00
2,C1-C2-C4-S5 -66°; C2-C4-S5-H11 78°,1.44
3,C1-C2-C4-S5 -61°; C2-C4-S5-H11 171°,2.59